# Geometry and vibrations, calculated (isolated molecules, Å, at the energy minimum)

## O=Cc1ccc(OC[C@@H]2C[C@H]3CSC[C@@H]23)c2sncc12, C15H15NO2S2

35
O=Cc1ccc(OC[C@@H]2C[C@H]3CSC[C@@H]23)c2sncc12
O 4.7862 -0.9150 4.2870
C 4.0270 0.0095 4.0918
C 2.9569 0.0235 3.0869
C 2.1645 1.1498 2.9720
C 1.1200 1.2469 2.0349
C 0.8588 0.1848 1.1882
O -0.1021 0.1352 0.2485
C -0.9371 1.2824 0.0845
C -1.9185 0.9796 -1.0162
C -2.7090 -0.3430 -0.8791
C -2.0987 -0.8521 -2.2047
C -3.0726 -0.9780 -3.3663
S -3.4861 0.7183 -3.8613
C -1.7634 1.2202 -3.5935
C -1.3009 0.4825 -2.3467
C 1.6584 -0.9700 1.2943
S 1.5659 -2.4189 0.3830
N 2.8344 -3.1419 1.1732
C 3.3279 -2.3505 2.0921
C 2.6966 -1.0685 2.2224
H 4.1025 0.9365 4.6884
H 2.3550 1.9906 3.6268
H 0.5317 2.1497 1.9871
H -0.3140 2.1444 -0.1717
H -1.4566 1.4866 1.0251
H -2.5608 1.8509 -1.1538
H -3.7900 -0.2173 -0.9099
H -2.4337 -0.9364 -0.0099
H -1.4867 -1.7465 -2.1020
H -2.6150 -1.4964 -4.2091
H -3.9906 -1.4952 -3.0916
H -1.7274 2.3033 -3.4817
H -1.1658 0.9378 -4.4606
H -0.2167 0.3796 -2.3207
H 4.1600 -2.6829 2.6926

Vibrational wavenumbers, cm⁻¹: 20, 26, 30, 76, 87, 121, 133, 162, 181, 189, 197, 216, 254, 279, 323, 356, 379, 403, 444, 500, 507, 524, 530, 558, 598, 616, 636, 681, 688, 725, 731, 758, 762, 774, 800, 812, 824, 837, 875, 896, 922, 926, 942, 954, 976, 989, 1016, 1028, 1039, 1059, 1086, 1091, 1130, 1147, 1152, 1171, 1174, 1206, 1223, 1238, 1241, 1249, 1265, 1279, 1282, 1289, 1300, 1319, 1332, 1340, 1374, 1392, 1410, 1412, 1431, 1472, 1476, 1476, 1484, 1508, 1540, 1610, 1636, 1742, 2929, 3008, 3049, 3052, 3060, 3065, 3069, 3082, 3093, 3110, 3115, 3130, 3176, 3223, 3237
Zero-point energy: 719.2 kJ/mol
Entropy at 298.15 K (vibrations below 60 cm^-1 counted as 60): 559.4 J/(mol K)
Rotational constants (GHz): 0.801, 0.126, 0.114

## O=Cc1ccc(OCNS(=O)(=O)[C@@H]2CCCCCS2)c(/C=N/O)c1, C15H20N2O5S2

44
O=Cc1ccc(OCNS(=O)(=O)[C@@H]2CCCCCS2)c(/C=N/O)c1
O -4.0885 6.1510 0.3961
C -3.2443 5.5593 -0.2384
C -2.5288 4.3636 0.2442
C -2.7929 3.8407 1.5097
C -2.1103 2.7236 1.9604
C -1.1545 2.1197 1.1385
O -0.4445 1.0198 1.4998
C -0.8062 0.3543 2.7162
N -0.0335 -0.8334 2.8510
S -0.3489 -2.1176 1.8715
O 0.4158 -3.2060 2.3868
O -1.7711 -2.1885 1.7526
C 0.3166 -1.7017 0.2526
C 0.0558 -2.8761 -0.6884
C 0.7575 -2.7668 -2.0474
C 2.0756 -3.5389 -2.1107
C 3.2459 -2.9398 -1.3396
C 2.9838 -2.6550 0.1344
S 2.0243 -1.1444 0.4131
C -0.8812 2.6295 -0.1408
C 0.1098 1.9663 -0.9922
N 0.0827 2.1649 -2.2547
O 1.1149 1.4605 -2.8804
C -1.5778 3.7569 -0.5673
H -2.9565 5.8983 -1.2494
H -3.5344 4.3239 2.1303
H -2.3245 2.3287 2.9412
H -1.8614 0.0888 2.6882
H -0.5934 1.0038 3.5648
H 0.9605 -0.7015 2.9831
H -0.2463 -0.8250 -0.0661
H 0.3538 -3.8025 -0.1947
H -1.0249 -2.9312 -0.8203
H 0.9128 -1.7180 -2.3131
H 0.0909 -3.1850 -2.8023
H 2.3778 -3.6371 -3.1549
H 1.8908 -4.5544 -1.7483
H 4.0897 -3.6315 -1.4054
H 3.5617 -2.0091 -1.8152
H 2.5012 -3.4814 0.6553
H 3.9232 -2.4564 0.6498
H 0.8575 1.3119 -0.5542
H 0.9847 1.6788 -3.8060
H -1.3635 4.1572 -1.5500

Vibrational wavenumbers, cm⁻¹: 13, 16, 27, 57, 61, 77, 81, 94, 114, 120, 137, 147, 174, 191, 201, 219, 243, 251, 275, 285, 286, 304, 324, 327, 356, 361, 388, 402, 420, 434, 459, 480, 488, 498, 544, 550, 573, 586, 640, 646, 656, 675, 700, 753, 783, 788, 817, 830, 835, 836, 856, 873, 897, 926, 975, 980, 981, 983, 990, 995, 1011, 1019, 1023, 1083, 1084, 1101, 1125, 1134, 1162, 1179, 1186, 1193, 1215, 1219, 1234, 1238, 1278, 1283, 1290, 1298, 1301, 1320, 1321, 1329, 1335, 1374, 1391, 1393, 1401, 1405, 1407, 1423, 1440, 1470, 1471, 1477, 1483, 1492, 1498, 1512, 1515, 1539, 1625, 1652, 1674, 1753, 2934, 3019, 3028, 3034, 3051, 3060, 3062, 3069, 3079, 3084, 3093, 3106, 3116, 3130, 3143, 3185, 3203, 3222, 3565, 3838
Zero-point energy: 917.3 kJ/mol
Entropy at 298.15 K (vibrations below 60 cm^-1 counted as 60): 678.6 J/(mol K)
Rotational constants (GHz): 0.352, 0.121, 0.099

## O=Cc1ccc(Oc2cc3c(F)cccc3cn2)cc1, C16H10FNO2

30
O=Cc1ccc(Oc2cc3c(F)cccc3cn2)cc1
O 4.0034 4.3526 3.3642
C 3.3695 3.3245 3.4492
C 2.7939 2.6001 2.3026
C 2.0694 1.4312 2.5235
C 1.5123 0.7297 1.4635
C 1.6883 1.2197 0.1751
O 1.2404 0.5477 -0.9369
C 0.0394 -0.1009 -0.8906
C -0.0896 -1.2472 -1.6339
C -1.3534 -1.8663 -1.6596
C -1.6356 -3.0459 -2.3845
F -0.6346 -3.5945 -3.0883
C -2.8676 -3.6272 -2.3882
C -3.9149 -3.0368 -1.6407
C -3.6959 -1.8940 -0.9186
C -2.4132 -1.2942 -0.9171
C -2.1224 -0.1152 -0.1933
N -0.9458 0.4704 -0.1775
C 2.4155 2.3827 -0.0646
C 2.9682 3.0714 1.0000
H 3.1835 2.8582 4.4339
H 1.9427 1.0660 3.5349
H 0.9504 -0.1763 1.6319
H 0.7495 -1.6493 -2.1789
H -3.0271 -4.5288 -2.9605
H -4.8899 -3.5010 -1.6480
H -4.4920 -1.4379 -0.3463
H -2.9073 0.3572 0.3868
H 2.5299 2.7246 -1.0827
H 3.5331 3.9795 0.8446

Vibrational wavenumbers, cm⁻¹: 14, 27, 53, 94, 115, 162, 167, 184, 208, 231, 303, 318, 327, 380, 424, 433, 445, 467, 506, 523, 531, 534, 574, 597, 629, 660, 709, 718, 746, 759, 776, 802, 813, 833, 856, 863, 887, 892, 909, 955, 957, 962, 986, 992, 1023, 1031, 1053, 1091, 1119, 1169, 1178, 1202, 1226, 1235, 1266, 1281, 1312, 1325, 1333, 1352, 1370, 1416, 1429, 1455, 1469, 1492, 1532, 1546, 1616, 1632, 1641, 1657, 1686, 1752, 2924, 3159, 3175, 3189, 3201, 3206, 3215, 3215, 3219, 3231
Zero-point energy: 579.8 kJ/mol
Entropy at 298.15 K (vibrations below 60 cm^-1 counted as 60): 521.1 J/(mol K)
Rotational constants (GHz): 1.199, 0.133, 0.126

## O=Cc1ccc(Oc2nnc(C(=O)Nc3cccnc3)s2)cc1, C15H10N4O3S

33
O=Cc1ccc(Oc2nnc(C(=O)Nc3cccnc3)s2)cc1
O 3.8398 7.1263 -1.2239
C 3.9575 6.0218 -0.7454
C 3.1635 4.8478 -1.1625
C 3.3786 3.6189 -0.5442
C 2.6444 2.4993 -0.9131
C 1.6913 2.6448 -1.9086
O 0.9634 1.5648 -2.4069
C 0.4090 0.6893 -1.5664
N 0.3374 0.8032 -0.2738
N -0.3262 -0.2625 0.2688
C -0.7195 -1.1204 -0.6220
C -1.4659 -2.3699 -0.3073
O -1.7969 -3.1307 -1.1987
N -1.6988 -2.5168 1.0185
C -2.3564 -3.5751 1.6606
C -2.9089 -4.6695 1.0012
C -3.5271 -5.6402 1.7789
C -3.5738 -5.4918 3.1575
N -3.0459 -4.4422 3.7952
C -2.4550 -3.5137 3.0533
S -0.3177 -0.7229 -2.2473
C 1.4632 3.8579 -2.5461
C 2.2044 4.9643 -2.1687
H 4.6913 5.8284 0.0572
H 4.1266 3.5355 0.2336
H 2.7974 1.5474 -0.4312
H -1.3402 -1.7705 1.5974
H -2.8520 -4.7490 -0.0711
H -3.9702 -6.5079 1.3127
H -4.0500 -6.2375 3.7794
H -2.0313 -2.6675 3.5845
H 0.7147 3.9130 -3.3224
H 2.0531 5.9254 -2.6389

Vibrational wavenumbers, cm⁻¹: 12, 17, 29, 40, 48, 74, 84, 108, 123, 167, 180, 202, 221, 245, 294, 322, 325, 340, 379, 413, 422, 454, 471, 512, 514, 564, 585, 622, 626, 638, 650, 650, 654, 715, 720, 756, 769, 787, 815, 821, 836, 838, 862, 869, 895, 924, 965, 965, 994, 1007, 1023, 1033, 1038, 1061, 1115, 1119, 1140, 1145, 1178, 1214, 1215, 1233, 1256, 1291, 1314, 1324, 1326, 1339, 1370, 1414, 1450, 1454, 1500, 1506, 1520, 1543, 1588, 1633, 1639, 1642, 1652, 1745, 1757, 2935, 3144, 3181, 3185, 3204, 3208, 3217, 3235, 3251, 3564
Zero-point energy: 612.6 kJ/mol
Entropy at 298.15 K (vibrations below 60 cm^-1 counted as 60): 603.3 J/(mol K)
Rotational constants (GHz): 0.826, 0.074, 0.069

## O=Cc1ccc(S(=O)(=O)Nc2cc3c(cn2)CCC3)cn1, C14H13N3O3S

34
O=Cc1ccc(S(=O)(=O)Nc2cc3c(cn2)CCC3)cn1
O 4.5258 3.5178 -0.8595
C 3.8481 2.6367 -1.3309
C 3.3588 1.4713 -0.5395
C 3.6865 1.3407 0.8079
C 3.1954 0.2456 1.4976
C 2.4076 -0.6624 0.7970
S 1.7010 -2.0457 1.6321
O 1.3962 -3.0210 0.6417
O 2.5071 -2.3373 2.7683
N 0.2816 -1.4837 2.2439
C -0.6806 -0.8525 1.4118
C -1.1777 -1.4849 0.2707
C -2.1107 -0.7773 -0.4647
C -2.5221 0.4861 -0.0384
C -1.9858 1.0010 1.1268
N -1.0619 0.3450 1.8424
C -3.5325 1.0632 -0.9940
C -4.0213 -0.1870 -1.7493
C -2.8227 -1.1534 -1.7356
C 2.1444 -0.4574 -0.5558
N 2.6098 0.5992 -1.2208
H 3.5368 2.6280 -2.3865
H 4.3102 2.0880 1.2754
H 3.4189 0.0786 2.5416
H 0.4411 -0.9448 3.0872
H -0.8462 -2.4773 0.0056
H -2.2875 1.9655 1.5151
H -3.0421 1.7607 -1.6778
H -4.3374 1.6018 -0.4974
H -4.8458 -0.6366 -1.1954
H -4.3735 0.0353 -2.7540
H -2.1628 -0.9679 -2.5871
H -3.1123 -2.2019 -1.7682
H 1.5538 -1.1733 -1.1102

Vibrational wavenumbers, cm⁻¹: 15, 18, 37, 61, 93, 110, 141, 142, 166, 202, 226, 242, 256, 277, 318, 325, 367, 405, 419, 426, 445, 489, 510, 531, 566, 580, 596, 616, 638, 640, 679, 727, 748, 764, 784, 798, 855, 865, 875, 887, 902, 926, 928, 948, 961, 973, 1009, 1019, 1025, 1037, 1066, 1125, 1131, 1137, 1152, 1183, 1209, 1227, 1240, 1244, 1261, 1273, 1283, 1299, 1314, 1315, 1340, 1346, 1384, 1387, 1406, 1437, 1456, 1483, 1490, 1502, 1508, 1518, 1610, 1620, 1626, 1659, 1764, 2989, 3034, 3037, 3059, 3104, 3106, 3123, 3175, 3203, 3205, 3220, 3220, 3544
Zero-point energy: 679.4 kJ/mol
Entropy at 298.15 K (vibrations below 60 cm^-1 counted as 60): 565.6 J/(mol K)
Rotational constants (GHz): 0.376, 0.211, 0.159

## O=Cc1ccc(S(=O)(=O)c2conn2)c(/C=N\O)c1, C10H7N3O5S

26
O=Cc1ccc(S(=O)(=O)c2conn2)c(/C=N\O)c1
O -1.5220 -3.9799 -2.0512
C -2.2057 -3.0686 -1.6508
C -1.6638 -1.7513 -1.2338
C -2.5346 -0.7640 -0.7875
C -2.0354 0.4699 -0.3889
C -0.6674 0.6993 -0.4601
S -0.0743 2.2761 0.0749
O 0.9430 2.7233 -0.8264
O -1.2042 3.0879 0.3843
C 0.7650 1.8801 1.5513
C 2.0969 1.9253 1.7990
O 2.3166 1.5076 3.0299
N 1.0034 1.1657 3.5704
N 0.1566 1.3972 2.6871
C 0.2267 -0.2841 -0.9097
C 1.6926 -0.0593 -0.9946
N 2.5528 -0.5232 -0.1726
O 1.9372 -1.2245 0.8702
C -0.2905 -1.5150 -1.2897
H -3.3019 -3.1696 -1.5733
H -3.5978 -0.9607 -0.7451
H -2.6824 1.2548 -0.0267
H 2.9335 2.2182 1.1911
H 2.1048 0.5283 -1.8029
H 2.6869 -1.5295 1.3877
H 0.3641 -2.3041 -1.6328

Vibrational wavenumbers, cm⁻¹: 28, 37, 52, 74, 82, 97, 144, 150, 161, 186, 230, 240, 257, 268, 340, 348, 378, 431, 446, 461, 483, 505, 517, 540, 580, 607, 621, 648, 695, 705, 724, 738, 844, 852, 870, 892, 930, 944, 961, 990, 998, 1009, 1021, 1081, 1149, 1155, 1166, 1190, 1236, 1242, 1286, 1320, 1324, 1328, 1377, 1398, 1409, 1449, 1461, 1499, 1563, 1618, 1644, 1694, 1762, 2946, 3185, 3202, 3202, 3220, 3294, 3829
Zero-point energy: 450.5 kJ/mol
Entropy at 298.15 K (vibrations below 60 cm^-1 counted as 60): 549.8 J/(mol K)
Rotational constants (GHz): 0.593, 0.267, 0.232